Computed bond lengths and angles of CO[C@@](O)(Cl)CF (isolated molecules, atoms numbered as in the SMILES, hydrogens last):

| bond | length (Å) |
| --- | --- |
| C1-O2 | 1.429 |
| O2-C3 | 1.353 |
| C3-O4 | 1.375 |
| C3-Cl5 | 1.846 |
| C3-C6 | 1.518 |
| C6-F7 | 1.379 |
| C1-H8 | 1.084 |
| C1-H9 | 1.086 |
| C1-H10 | 1.088 |
| O4-H11 | 0.963 |
| C6-H12 | 1.086 |
| C6-H13 | 1.088 |

| angle | value (degrees) |
| --- | --- |
| C1-O2-C3 | 115.9 |
| O2-C3-O4 | 110.9 |
| O2-C3-Cl5 | 110.9 |
| O2-C3-C6 | 107.0 |
| O4-C3-Cl5 | 108.3 |
| O4-C3-C6 | 112.5 |
| Cl5-C3-C6 | 107.2 |
| C3-C6-F7 | 108.6 |